Conformers (calculated, gas phase, atoms numbered as in the SMILES, hydrogens last, machine-learned potential, ±0.1 kcal/mol)

**N/C=C/C(=O)CCF**

{"conformer": "1", "shape": "H9-N1-C2-C3 -167°; C2-C3-C4-O5 -1°; C3-C4-C6-C7 178°; C4-C6-C7-F8 180°", "delta_e_kcal_per_mol": 0.00}
{"conformer": "2", "shape": "H9-N1-C2-C3 -167°; C2-C3-C4-O5 0°; C3-C4-C6-C7 148°; C4-C6-C7-F8 -72°", "delta_e_kcal_per_mol": 0.52}
{"conformer": "3", "shape": "H9-N1-C2-C3 14°; C2-C3-C4-O5 179°; C3-C4-C6-C7 179°; C4-C6-C7-F8 180°", "delta_e_kcal_per_mol": 0.69}
{"conformer": "4", "shape": "H9-N1-C2-C3 -160°; C2-C3-C4-O5 -171°; C3-C4-C6-C7 -95°; C4-C6-C7-F8 72°", "delta_e_kcal_per_mol": 1.06}

**N/C=C\C(=O)CCF**

{"conformer": "1", "shape": "H9-N1-C2-C3 -179°; C2-C3-C4-O5 0°; C3-C4-C6-C7 -179°; C4-C6-C7-F8 180°; hydrogen bond N1-H···O5 1.94 Å", "delta_e_kcal_per_mol": 0.00}
{"conformer": "2", "shape": "H9-N1-C2-C3 1°; C2-C3-C4-O5 0°; C3-C4-C6-C7 138°; C4-C6-C7-F8 -70°; hydrogen bond N1-H···O5 1.91 Å", "delta_e_kcal_per_mol": 0.17}
{"conformer": "3", "shape": "H9-N1-C2-C3 -177°; C2-C3-C4-O5 -2°; C3-C4-C6-C7 -61°; C4-C6-C7-F8 -61°; hydrogen bond N1-H···O5 1.92 Å", "delta_e_kcal_per_mol": 1.61}
{"conformer": "4", "shape": "H9-N1-C2-C3 168°; C2-C3-C4-O5 -160°; C3-C4-C6-C7 -113°; C4-C6-C7-F8 71°", "delta_e_kcal_per_mol": 6.95}
{"conformer": "5", "shape": "H9-N1-C2-C3 15°; C2-C3-C4-O5 179°; C3-C4-C6-C7 178°; C4-C6-C7-F8 180°", "delta_e_kcal_per_mol": 7.81}

**N[C@H](CCO)C(=O)O**

{"conformer": "1", "shape": "H9-N1-C2-C3 -170°; N1-C2-C3-C4 62°; C2-C3-C4-O5 -70°; C3-C4-O5-H16 47°; N1-C2-C6-O7 16°; hydrogen bond O5-H···N1 2.00 Å", "delta_e_kcal_per_mol": 0.00}
{"conformer": "2", "shape": "H9-N1-C2-C3 30°; N1-C2-C3-C4 -69°; C2-C3-C4-O5 61°; C3-C4-O5-H16 -173°; N1-C2-C6-O7 169°; hydrogen bond N1-H···O5 2.08 Å; hydrogen bond O8-H···N1 1.87 Å", "delta_e_kcal_per_mol": 0.57}
{"conformer": "3", "shape": "H9-N1-C2-C3 178°; N1-C2-C3-C4 43°; C2-C3-C4-O5 45°; C3-C4-O5-H16 -74°; N1-C2-C6-O7 12°", "delta_e_kcal_per_mol": 1.71}
{"conformer": "4", "shape": "H9-N1-C2-C3 -34°; N1-C2-C3-C4 67°; C2-C3-C4-O5 -70°; C3-C4-O5-H16 -77°; N1-C2-C6-O7 -167°; hydrogen bond N1-H···O5 2.09 Å; hydrogen bond O8-H···N1 1.90 Å", "delta_e_kcal_per_mol": 1.79}
{"conformer": "5", "shape": "H9-N1-C2-C3 -165°; N1-C2-C3-C4 64°; C2-C3-C4-O5 65°; C3-C4-O5-H16 -170°; N1-C2-C6-O7 17°", "delta_e_kcal_per_mol": 2.33}